## Effects of one substituent (computed, gas phase, 298.15 K, machine-learned potential, ±0.5 kcal/mol)

### Bond dissociation enthalpy

| substituent | molecule | product | bond dissociation enthalpy (kcal/mol) |
| --- | --- | --- | --- |
| H | CN(C)C(=O)CCCl | CN(C)[C]=O + [CH2]CCl | 85.0 |
| cyclobutyl | CN(CC1CCC1)C(=O)CCCl | CN([C]=O)CC1CCC1 + [CH2]CCl | 85.2 |
| 4-methylphenyl | Cc1ccc(CN(C)C(=O)CCCl)cc1 | Cc1ccc(CN(C)[C]=O)cc1 + [CH2]CCl | 85.4 |
| ethynyl | C#CCN(C)C(=O)CCCl | C#CCN(C)[C]=O + [CH2]CCl | 85.6 |
| hydroxy | CN(CO)C(=O)CCCl | CN([C]=O)CO + [CH2]CCl | 86.7 |
| methoxycarbonyl | COC(=O)CN(C)C(=O)CCCl | COC(=O)CN(C)[C]=O + [CH2]CCl | 86.9 |

| substituent | molecule | product | bond dissociation enthalpy (kcal/mol) |
| --- | --- | --- | --- |
| aminomethyl | C#CCC(O)CCN | C#CC[C](O)CCN + [H] | 92.2 |
| dimethylamino | C#CCC(O)CN(C)C | C#CC[C](O)CN(C)C + [H] | 93.5 |
| amino | C#CCC(O)CN | C#CC[C](O)CN + [H] | 93.9 |
| hydroxymethyl | C#CCC(O)CCO | C#CC[C](O)CCO + [H] | 94.3 |
| acetyl | C#CCC(O)CC(C)=O | C#CC[C](O)CC(C)=O + [H] | 94.4 |
| nitro | C#CCC(O)C[N+](=O)[O-] | C#CC[C](O)C[N+](=O)[O-] + [H] | 94.6 |
| H | C#CCC(C)O | C#CC[C](C)O + [H] | 94.7 |
| formyl | C#CCC(O)CC=O | C#CC[C](O)CC=O + [H] | 94.8 |
| ethyl | C#CCC(O)CCC | C#CC[C](O)CCC + [H] | 94.9 |
| methyl | C#CCC(O)CC | C#CC[C](O)CC + [H] | 95.0 |
| trifluoromethyl | C#CCC(O)CC(F)(F)F | C#CC[C](O)CC(F)(F)F + [H] | 95.4 |
| cyano | C#CCC(O)CC#N | C#CC[C](O)CC#N + [H] | 95.7 |

### Hydrolysis of the C(=O)-O bond with O

| substituent | molecule | product | reaction enthalpy (kcal/mol) |
| --- | --- | --- | --- |
| formyl | O=CCOC(=O)CO[N+](=O)[O-] | O=C(O)CO[N+](=O)[O-] + O=CCO | 1.2 |
| ethynyl | C#CCOC(=O)CO[N+](=O)[O-] | C#CCO + O=C(O)CO[N+](=O)[O-] | 3.3 |
| vinyl | C=CCOC(=O)CO[N+](=O)[O-] | C=CCO + O=C(O)CO[N+](=O)[O-] | 4.5 |
| benzyl | O=C(CO[N+](=O)[O-])OCCc1ccccc1 | O=C(O)CO[N+](=O)[O-] + OCCc1ccccc1 | 5.2 |
| H | COC(=O)CO[N+](=O)[O-] | CO + O=C(O)CO[N+](=O)[O-] | 5.5 |
| isopropyl | CC(C)COC(=O)CO[N+](=O)[O-] | CC(C)CO + O=C(O)CO[N+](=O)[O-] | 5.8 |